## Geometry, computed (gas phase, Å, at the energy minimum)

32
C15H15ClO
H 2.975 3.212 -2.198
H 1.007 2.864 -0.725
C 0.669 0.160 2.036
H -0.895 -0.727 3.164
H 1.112 -0.749 1.630
H 5.082 0.162 -0.060
Cl 1.563 0.480 3.579
C -2.709 -0.112 -0.949
H -3.892 -3.014 -2.271
C 4.161 1.703 -1.231
C -0.805 -0.018 2.342
H -2.481 -3.426 -0.351
O 0.803 1.221 1.160
C -1.711 -1.884 0.923
H -2.861 -1.980 -3.255
C -2.059 0.365 0.181
H -1.333 -2.586 1.657
H -3.105 0.589 -1.673
H -1.191 0.943 2.680
C 3.094 0.562 0.618
C -2.360 -2.360 -0.212
C 1.953 1.328 0.414
C -2.866 -1.482 -1.167
C 3.013 2.470 -1.414
H -4.403 -1.372 -2.667
C 4.193 0.756 -0.218
H 3.154 -0.155 1.421
C -3.546 -1.991 -2.406
C 1.910 2.285 -0.596
H -1.942 1.430 0.328
C -1.549 -0.517 1.133
H 5.020 1.847 -1.870

Structure: Cc1ccc(C[C@H](Cl)Oc2ccccc2)cc1

15
C6H6BrClS
C 1.991 -1.021 -0.917
Cl -2.574 -0.985 -0.400
C 0.321 0.324 -0.017
H 0.280 -0.242 -2.093
C -0.934 1.119 0.151
H -1.784 -0.210 1.650
S 1.358 0.021 1.323
C 2.413 -0.939 0.379
C 0.788 -0.297 -1.142
C -2.066 0.281 0.725
H 3.288 -1.381 0.824
Br -3.572 1.422 1.173
H -1.251 1.525 -0.809
H 2.517 -1.575 -1.678
H -0.773 1.958 0.829

Structure: Cl[C@H](Br)Cc1cccs1

17
C7H7BrClN
C -1.205 -0.921 -0.265
H -0.472 0.673 1.869
C 0.076 0.879 0.960
Cl -2.827 -0.298 0.208
C -0.190 0.184 -0.216
C -0.905 -2.077 0.667
C 1.050 1.867 0.945
H -0.769 -1.741 1.689
H 1.275 2.422 1.846
H 2.068 1.809 -2.132
H -1.684 -2.829 0.617
N 1.757 2.200 -0.140
C 1.490 1.529 -1.261
H 0.367 0.012 -2.287
H -1.312 -1.284 -1.284
C 0.534 0.523 -1.349
Br 0.747 -2.948 0.134

Structure: Cl[C@H](CBr)c1ccncc1

29
C12H15ClO
C 1.320 0.211 0.532
C -0.334 2.412 1.218
C 1.825 -1.070 -0.087
H -1.398 3.771 2.478
C -1.801 3.532 -0.872
C -0.351 -2.472 0.399
H -0.718 2.159 -2.136
H 1.170 -3.580 -2.076
O 0.717 0.971 -0.456
H -2.711 4.769 0.634
C -0.884 2.526 -1.133
C -1.263 3.422 1.464
C -0.156 1.966 -0.087
H -0.458 -4.717 0.102
H -2.364 3.963 -1.687
H 1.799 -3.785 -0.428
H 2.374 -1.618 0.680
H -1.170 -3.733 -1.189
H 0.168 -1.399 -1.417
C -1.997 3.984 0.431
C 0.982 -3.376 -1.024
C -0.388 -3.773 -0.433
H 0.253 2.013 2.031
H 0.631 0.022 1.355
Cl 2.710 1.104 1.278
H 2.527 -0.816 -0.882
C 0.684 -1.918 -0.609
H 0.114 -2.645 1.372
H -1.279 -1.922 0.539

Structure: Cl[C@H](CC1CCC1)Oc1ccccc1

28
C13H12ClNO
C 0.305 0.818 -2.548
H 3.139 0.674 -4.418
H -2.694 -1.710 0.920
C -1.233 0.882 -0.214
H -1.596 -0.002 -0.745
C -0.359 -0.326 2.924
H 4.148 0.681 -2.150
C -1.748 0.870 1.215
H -1.586 1.779 -0.729
H -1.377 1.748 1.739
C -1.906 -1.616 1.655
H 2.689 0.773 -0.146
C 1.130 0.765 -3.672
O 0.175 0.874 -0.117
C 2.509 0.716 -3.542
H -1.864 -3.710 2.119
C 0.032 -1.506 3.547
H 0.109 0.612 3.189
C 2.270 0.772 -1.142
C 0.883 0.822 -1.284
C -1.446 -2.735 2.333
N -0.491 -2.700 3.268
Cl -3.527 1.044 1.136
H -0.766 0.858 -2.675
C -1.351 -0.376 1.953
H 0.803 -1.490 4.306
H 0.679 0.763 -4.654
C 3.075 0.720 -2.267

Structure: Cl[C@H](COc1ccccc1)c1ccncc1

25
C12H11ClS
C -0.055 -1.275 0.923
H -1.034 -1.556 0.554
C -2.427 2.088 -0.171
H -0.069 -1.774 -1.706
S -2.453 0.046 -1.710
C 0.969 -1.009 0.015
H 3.026 -0.438 -0.192
C 2.222 -0.639 0.504
H -0.257 2.528 -0.316
C -3.272 1.149 -0.687
H -2.746 2.879 0.488
C 0.169 -1.175 2.291
C 0.725 -1.065 -1.469
C 1.421 -0.806 2.769
C -1.088 1.904 -0.612
H 3.428 -0.258 2.236
H 1.117 1.031 -1.800
C 2.449 -0.539 1.872
C 0.329 0.311 -2.012
H 1.596 -0.731 3.833
C -0.946 0.835 -1.451
Cl 0.240 0.211 -3.811
H -0.635 -1.386 2.983
H 1.626 -1.389 -1.990
H -4.335 1.058 -0.541

Structure: Cl[C@H](Cc1ccccc1)c1cccs1